Computed heats of reaction (isolated molecules, 298.15 K, machine-learned potential, ±4 kJ/mol)

reaction: type; heat of reaction (kJ/mol); ΔG (kJ/mol)
- CC(C)(C)CNC(=O)c1cccc(N)c1 + nitric acid, O[N+](=O)[O-] ⇌ CC(C)(C)CNC(=O)c1cc(N)cc([N+](=O)[O-])c1 + water, O: nitration of the aromatic ring with nitric acid; -129.1; -122.4
- CC(C)(C)CNC(=O)c1cccc(N)c1 + chlorine, ClCl ⇌ CC(C)(C)CNC(=O)c1cc(N)ccc1Cl + hydrogen chloride, Cl: chlorination of the aromatic ring; -114.2; -110.9
- CC(C)(C)CNC(=O)c1cccc(N)c1 + chlorine, ClCl ⇌ CC(C)(C)C(Cl)NC(=O)c1cccc(N)c1 + hydrogen chloride, Cl: chlorination of a saturated carbon; -129.8; -126.7
- CC(C)(C)CNC(=O)c1cccc(N)c1 + chlorine, ClCl ⇌ CC(C)(CCl)CNC(=O)c1cccc(N)c1 + hydrogen chloride, Cl: chlorination of a saturated carbon; -121.3; -117.0